**Tautomers, calculated (isolated molecules, 298.15 K, machine-learned potential, ±0.7 kcal/mol)**

{"tautomer_a": "C=C(O)ON1CCN(Cc2ccccc2)CC1", "tautomer_b": "CC(=O)ON1CCN(Cc2ccccc2)CC1", "delta_h_a_to_b_kcal_per_mol": -23.9, "delta_g_a_to_b_kcal_per_mol": -24.2}